**Enthalpies of homolysis (computed, gas phase, 298.15 K, machine-learned potential, ±0.6 kcal/mol)**

**O=C(O)c1cccc(C=CCC2CC2)c1**

bond: radicals formed; enthalpy of homolysis (kcal/mol)
C-H: O=C(O)c1cccc(C=C[CH]C2CC2)c1 + [H]; 79.4
C-C: [CH2]C=Cc1cccc(C(=O)O)c1 + [CH]1CC1; 79.7
C-C: [CH]=Cc1cccc(C(=O)O)c1 + [CH2]C1CC1; 98.4
C-H: O=C(O)c1cccc([C]=CCC2CC2)c1 + [H]; 104.5
C-H: O=C(O)c1cccc(C=CC[C]2CC2)c1 + [H]; 106.8
C-C: O=[C]O + [c]1cccc(C=CCC2CC2)c1; 106.8
C-H: O=C(O)c1cccc(C=[C]CC2CC2)c1 + [H]; 108.3
C-H: O=C(O)c1cccc(C=CCC2[CH]C2)c1 + [H]; 108.9
O-H: [O]C(=O)c1cccc(C=CCC2CC2)c1 + [H]; 109.2
C-O: O=[C]c1cccc(C=CCC2CC2)c1 + [OH]; 109.4
C-H: O=C(O)c1cc[c]c(C=CCC2CC2)c1 + [H]; 112.1
C-H: O=C(O)c1c[c]cc(C=CCC2CC2)c1 + [H]; 112.9
C-H: O=C(O)c1[c]c(C=CCC2CC2)ccc1 + [H]; 113.1
C-H: O=C(O)c1[c]ccc(C=CCC2CC2)c1 + [H]; 114.2
C-C: O=C(O)c1c[c]ccc1 + [CH]=CCC1CC1; 117.2

**O=C(O)c1cccc(C=CCS)c1**

C-S: [CH2]C=Cc1cccc(C(=O)O)c1 + [SH]; 56.2
C-H: O=C(O)c1cccc(C=C[CH]S)c1 + [H]; 78.7
S-H: O=C(O)c1cccc(C=CC[S])c1 + [H]; 87.7
C-C: [CH]=Cc1cccc(C(=O)O)c1 + [CH2]S; 95.3
C-H: O=C(O)c1cccc([C]=CCS)c1 + [H]; 104.9
C-C: O=[C]O + SCC=Cc1c[c]ccc1; 106.8
O-H: [O]C(=O)c1cccc(C=CCS)c1 + [H]; 109.6
C-H: O=C(O)c1cccc(C=[C]CS)c1 + [H]; 109.6
C-O: O=[C]c1cccc(C=CCS)c1 + [OH]; 109.6
C-H: O=C(O)c1cc[c]c(C=CCS)c1 + [H]; 112.2
C-H: O=C(O)c1c[c]cc(C=CCS)c1 + [H]; 113.0
C-H: O=C(O)c1[c]c(C=CCS)ccc1 + [H]; 113.3
C-H: O=C(O)c1[c]ccc(C=CCS)c1 + [H]; 114.2
C-C: O=C(O)c1c[c]ccc1 + [CH]=CCS; 117.4

**O=C(O)c1cccc(C=CC[N+](=O)[O-])c1**

C-N: [CH2]C=Cc1cccc(C(=O)O)c1 + O=[N+][O-]; 41.4
C-H: O=C(O)c1cccc(C=C[CH][N+](=O)[O-])c1 + [H]; 79.4
C-C: [CH]=Cc1cccc(C(=O)O)c1 + [CH2][N+](=O)[O-]; 100.6
C-H: O=C(O)c1cccc([C]=CC[N+](=O)[O-])c1 + [H]; 105.1
C-C: O=[C]O + O=[N+]([O-])CC=Cc1c[c]ccc1; 106.7
C-O: O=[C]c1cccc(C=CC[N+](=O)[O-])c1 + [OH]; 109.9
O-H: [O]C(=O)c1cccc(C=CC[N+](=O)[O-])c1 + [H]; 109.9
C-H: O=C(O)c1cccc(C=[C]C[N+](=O)[O-])c1 + [H]; 110.6
C-H: O=C(O)c1cc[c]c(C=CC[N+](=O)[O-])c1 + [H]; 112.4
C-H: O=C(O)c1c[c]cc(C=CC[N+](=O)[O-])c1 + [H]; 113.2
C-H: O=C(O)c1[c]c(C=CC[N+](=O)[O-])ccc1 + [H]; 113.5
C-H: O=C(O)c1[c]ccc(C=CC[N+](=O)[O-])c1 + [H]; 114.3
C-C: O=C(O)c1c[c]ccc1 + [CH]=CC[N+](=O)[O-]; 117.5

**O=CCC=Cc1cccc(-c2ccccc2)c1**

C-C: [CH]=O + [CH2]C=Cc1cccc(-c2ccccc2)c1; 64.0
C-H: O=C[CH]C=Cc1cccc(-c2ccccc2)c1 + [H]; 75.7
C-H: O=[C]CC=Cc1cccc(-c2ccccc2)c1 + [H]; 89.0
C-C: [CH2]C=O + [CH]=Cc1cccc(-c2ccccc2)c1; 94.7
C-H: O=CCC=[C]c1cccc(-c2ccccc2)c1 + [H]; 104.6
C-H: O=CC[C]=Cc1cccc(-c2ccccc2)c1 + [H]; 108.8
C-H: O=CCC=Cc1[c]c(-c2ccccc2)ccc1 + [H]; 112.1
C-H: O=CCC=Cc1cccc(-c2c[c]ccc2)c1 + [H]; 112.6
C-H: O=CCC=Cc1c[c]cc(-c2ccccc2)c1 + [H]; 112.6
C-H: O=CCC=Cc1[c]ccc(-c2ccccc2)c1 + [H]; 112.6
C-H: O=CCC=Cc1cccc(-c2[c]cccc2)c1 + [H]; 112.7
C-H: O=CCC=Cc1cc[c]c(-c2ccccc2)c1 + [H]; 112.9
C-H: O=CCC=Cc1cccc(-c2cc[c]cc2)c1 + [H]; 112.9
C-C: [CH]=CCC=O + [c]1cccc(-c2ccccc2)c1; 116.8
C-C: O=CCC=Cc1c[c]ccc1 + [c]1ccccc1; 118.0

**O=CCC=Cc1cccc(Br)c1**

C-C: [CH]=O + [CH2]C=Cc1cccc(Br)c1; 64.0
C-H: O=C[CH]C=Cc1cccc(Br)c1 + [H]; 76.1
C-Br: O=CCC=Cc1c[c]ccc1 + [Br]; 82.1
C-H: O=[C]CC=Cc1cccc(Br)c1 + [H]; 89.2
C-C: [CH2]C=O + [CH]=Cc1cccc(Br)c1; 93.7
C-H: O=CCC=[C]c1cccc(Br)c1 + [H]; 104.3
C-H: O=CC[C]=Cc1cccc(Br)c1 + [H]; 108.9
C-H: O=CCC=Cc1c[c]cc(Br)c1 + [H]; 112.7
C-H: O=CCC=Cc1[c]ccc(Br)c1 + [H]; 112.9
C-H: O=CCC=Cc1[c]c(Br)ccc1 + [H]; 113.6
C-H: O=CCC=Cc1cc[c]c(Br)c1 + [H]; 114.4
C-C: [CH]=CCC=O + Brc1c[c]ccc1; 116.8

**O=CCC=Cc1cccc(C(F)(F)F)c1**

C-C: [CH]=O + [CH2]C=Cc1cccc(C(F)(F)F)c1; 64.1
C-H: O=C[CH]C=Cc1cccc(C(F)(F)F)c1 + [H]; 76.3
C-H: O=[C]CC=Cc1cccc(C(F)(F)F)c1 + [H]; 89.2
C-C: [CH2]C=O + [CH]=Cc1cccc(C(F)(F)F)c1; 93.7
C-H: O=CCC=[C]c1cccc(C(F)(F)F)c1 + [H]; 104.9
C-H: O=CC[C]=Cc1cccc(C(F)(F)F)c1 + [H]; 109.5
C-C: O=CCC=Cc1c[c]ccc1 + F[C](F)F; 110.5
C-H: O=CCC=Cc1[c]ccc(C(F)(F)F)c1 + [H]; 112.7
C-H: O=CCC=Cc1c[c]cc(C(F)(F)F)c1 + [H]; 113.2
C-H: O=CCC=Cc1[c]c(C(F)(F)F)ccc1 + [H]; 114.3
C-H: O=CCC=Cc1cc[c]c(C(F)(F)F)c1 + [H]; 114.5
C-C: [CH]=CCC=O + FC(F)(F)c1c[c]ccc1; 117.3
C-F: O=CCC=Cc1cccc([C](F)F)c1 + [F]; 119.3